Effects of one substituent, calculated (gas phase, 298.15 K, machine-learned potential, ±0.02 eV):

**Bond dissociation enthalpy**

substituent: molecule, product, bond dissociation enthalpy (eV)
- 4-pyridyl: N=C(Cc1ccncc1)OCOC(F)(F)F, N=C([CH]c1ccncc1)OCOC(F)(F)F + [H], 3.832
- fluoro: N=C(CF)OCOC(F)(F)F, N=C([CH]F)OCOC(F)(F)F + [H], 3.897
- carbamoyl: N=C(CC(N)=O)OCOC(F)(F)F, N=C([CH]C(N)=O)OCOC(F)(F)F + [H], 3.930
- chloro: N=C(CCl)OCOC(F)(F)F, N=C([CH]Cl)OCOC(F)(F)F + [H], 3.971
- ethyl: CCCC(=N)OCOC(F)(F)F, CC[CH]C(=N)OCOC(F)(F)F + [H], 4.023
- 2-oxopropyl: CC(=O)CCC(=N)OCOC(F)(F)F, CC(=O)C[CH]C(=N)OCOC(F)(F)F + [H], 4.052
- difluoromethyl: N=C(CC(F)F)OCOC(F)(F)F, N=C([CH]C(F)F)OCOC(F)(F)F + [H], 4.176
- H: CC(=N)OCOC(F)(F)F, [CH2]C(=N)OCOC(F)(F)F + [H], 4.182
- trifluoromethyl: N=C(CC(F)(F)F)OCOC(F)(F)F, N=C([CH]C(F)(F)F)OCOC(F)(F)F + [H], 4.289

**Hydrolysis of the C(=O)-O bond with O**

substituent: molecule, product, reaction enthalpy (eV)
- chloro: O=C(Cc1ccncc1)OCCl, O=C(O)Cc1ccncc1 + OCCl, 0.036
- bromo: O=C(Cc1ccncc1)OCBr, O=C(O)Cc1ccncc1 + OCBr, 0.045
- carboxymethyl: O=C(O)CCOC(=O)Cc1ccncc1, O=C(O)CCO + O=C(O)Cc1ccncc1, 0.147
- hydroxy: O=C(Cc1ccncc1)OCO, O=C(O)Cc1ccncc1 + OCO, 0.162
- H: COC(=O)Cc1ccncc1, CO + O=C(O)Cc1ccncc1, 0.230
- dimethylamino: CN(C)COC(=O)Cc1ccncc1, CN(C)CO + O=C(O)Cc1ccncc1, 0.266
- trimethylsilyl: C[Si](C)(C)COC(=O)Cc1ccncc1, C[Si](C)(C)CO + O=C(O)Cc1ccncc1, 0.326

**Proton affinity**

substituent: molecule, product, proton affinity (eV)
- H: C#CCCOC(C)=N, C#CCCOC(C)=[NH2+], 9.806
- propynyl: C#CCCOC(=N)CC#CC, C#CCCOC(=[NH2+])CC#CC, 9.920
- 2-furyl: C#CCCOC(=N)Cc1ccco1, C#CCCOC(=[NH2+])Cc1ccco1, 9.931
- isopropyl: C#CCCOC(=N)CC(C)C, C#CCCOC(=[NH2+])CC(C)C, 9.934
- isopropenyl: C#CCCOC(=N)CC(=C)C, C#CCCOC(=[NH2+])CC(=C)C, 9.943
- acetamido: C#CCCOC(=N)CNC(C)=O, C#CCCOC(=[NH2+])CNC(C)=O, 10.089